# Geometry and vibrations, calculated (isolated molecules, Å, at the energy minimum)

## Cc1c(S)n[nH]c1[P@](C)[C@@H](C)[Si](C)(C)COC(F)(F)F, C11H20F3N2OPSSi

40
Cc1c(S)n[nH]c1[P@](C)[C@@H](C)[Si](C)(C)COC(F)(F)F
F -0.12 -2.45 3.85
F -1.46 -0.78 3.69
H -2.44 -0.19 0.33
C 0.11 -1.16 -1.30
H -0.75 -1.70 -0.87
C 0.69 -1.99 -2.46
O -0.60 -1.65 1.82
H -0.03 -2.11 -3.27
H 2.01 1.41 -0.22
S -1.74 3.96 2.29
H -0.50 4.41 2.10
C -1.05 -1.89 3.06
H 0.97 -2.99 -2.12
C -1.13 1.26 -0.51
H 1.58 -1.51 -2.88
H -2.60 0.82 -3.09
N -2.05 0.73 0.34
H -2.68 -0.66 -2.12
Si 1.37 -0.97 0.10
H 1.16 -0.82 2.56
H 0.03 0.33 1.84
H 2.90 -2.80 -0.58
H 3.29 0.49 0.59
F -2.08 -2.72 2.97
H 0.50 3.23 -1.51
C 2.31 -2.57 0.30
H 2.99 -2.49 1.15
C -0.81 2.51 0.01
H 3.05 0.34 -1.15
P -0.47 0.45 -1.99
H 0.96 3.71 0.12
H -0.40 4.49 -0.67
C 0.47 -0.67 1.74
C 0.11 3.54 -0.54
N -2.33 1.52 1.39
C 2.54 0.45 -0.20
H -1.82 -0.65 -3.68
C -1.59 2.61 1.19
C -2.05 -0.06 -2.78
H 1.63 -3.40 0.49

Vibrational wavenumbers, cm⁻¹: 22, 26, 33, 41, 57, 64, 72, 82, 109, 122, 126, 139, 150, 155, 167, 174, 180, 192, 195, 202, 208, 232, 247, 251, 266, 287, 288, 294, 358, 373, 415, 440, 444, 464, 496, 569, 580, 603, 624, 653, 673, 679, 683, 695, 699, 705, 720, 733, 766, 780, 824, 859, 868, 881, 897, 904, 945, 963, 977, 1036, 1047, 1059, 1066, 1076, 1153, 1157, 1188, 1199, 1243, 1245, 1275, 1280, 1289, 1291, 1295, 1324, 1345, 1387, 1410, 1413, 1423, 1457, 1460, 1466, 1467, 1470, 1474, 1490, 1491, 1495, 1502, 1504, 1516, 1579, 2709, 3004, 3026, 3027, 3029, 3030, 3031, 3041, 3087, 3095, 3103, 3108, 3110, 3112, 3118, 3119, 3121, 3126, 3132, 3663
Zero-point energy: 191.6 kcal/mol
Entropy at 298.15 K (vibrations below 60 cm^-1 counted as 60): 715.1 J/(mol K)
Rotational constants (GHz): 0.266, 0.239, 0.164

## Cc1c([N+](=O)[O-])cc(C=O)c2cncc(C=O)c12, C12H8N2O4

26
Cc1c([N+](=O)[O-])cc(C=O)c2cncc(C=O)c12
C -0.28 1.73 0.42
C 1.91 1.47 -2.58
H 0.21 -4.00 -0.22
C -0.01 -0.62 0.05
C -0.64 0.45 0.79
O -1.13 3.86 0.49
C 1.07 1.02 -1.43
O 2.45 0.77 -3.40
C 1.27 -1.42 -1.87
H 0.74 3.07 -0.90
C -0.74 -2.53 1.65
H -0.53 -1.95 2.55
N -0.81 2.88 1.15
C -0.19 -2.00 0.37
O -0.89 2.80 2.37
H -2.42 1.02 1.83
H -1.30 0.10 2.81
H -2.26 -0.71 1.56
H 1.86 -1.21 -2.74
H 2.00 2.57 -2.63
C -1.71 0.20 1.81
O -1.32 -3.59 1.72
C 0.33 -2.95 -0.47
C 0.79 -0.33 -1.08
N 1.04 -2.68 -1.59
C 0.55 2.03 -0.66

Vibrational wavenumbers, cm⁻¹: 46, 47, 81, 85, 108, 169, 178, 187, 226, 231, 283, 319, 325, 334, 342, 368, 388, 436, 445, 506, 552, 555, 592, 621, 649, 714, 748, 770, 783, 805, 814, 911, 912, 932, 945, 1001, 1016, 1024, 1052, 1059, 1086, 1166, 1184, 1219, 1242, 1299, 1320, 1363, 1397, 1400, 1416, 1424, 1433, 1445, 1479, 1489, 1514, 1526, 1588, 1613, 1630, 1643, 1749, 1760, 2938, 2984, 3061, 3137, 3149, 3199, 3203, 3233
Zero-point energy: 115.6 kcal/mol
Entropy at 298.15 K (vibrations below 60 cm^-1 counted as 60): 512.0 J/(mol K)
Rotational constants (GHz): 0.508, 0.405, 0.229

## Cc1c([N+](=O)[O-])cnnc1C(C)(C)O[C@H]1CCC[C@H](C(=O)O)CC1, C16H23N3O5

47
Cc1c([N+](=O)[O-])cnnc1C(C)(C)O[C@H]1CCC[C@H](C(=O)O)CC1
C -1.69 2.54 2.01
C 0.34 2.81 -0.39
H -0.02 3.91 -3.58
H -2.89 0.26 -0.28
H 1.35 3.68 1.27
H -2.34 3.36 1.70
C -1.54 1.53 0.88
C 0.33 -1.56 1.68
N -1.83 2.37 -1.36
C -0.97 2.26 -0.35
N -1.50 2.97 -2.51
H -0.60 -2.64 -1.31
H -0.77 -0.11 -1.29
H -0.03 -1.35 2.69
H 2.20 -3.79 0.88
H -0.77 -3.30 1.07
H 1.37 -1.20 1.64
H 2.33 2.57 0.35
C 0.27 -1.98 -1.36
C -0.54 -0.73 0.75
C -0.28 3.45 -2.64
O -0.61 0.56 1.37
C 1.51 -2.67 -0.80
H 0.88 -0.03 -0.70
C 1.33 2.73 0.74
O 1.79 -5.71 -0.54
H 0.37 -3.60 2.35
H 2.23 -1.91 -0.48
C 1.24 -3.60 0.40
C 0.24 -3.06 1.41
C -2.90 0.91 0.59
H -2.14 2.04 2.87
H 2.01 -3.25 -1.58
O 2.43 4.72 -0.97
C 0.64 3.40 -1.59
H -0.73 2.95 2.31
N 1.95 4.01 -1.84
H 0.43 -1.78 -2.42
H 1.07 1.94 1.42
C -0.03 -0.64 -0.69
C 0.76 -4.93 -0.15
O 2.46 3.79 -2.93
H 1.39 -6.50 -0.92
H -1.54 -1.18 0.74
O -0.39 -5.27 -0.28
H -3.63 1.69 0.40
H -3.20 0.34 1.47

Vibrational wavenumbers, cm⁻¹: 22, 29, 36, 43, 50, 58, 80, 114, 135, 164, 174, 186, 209, 214, 222, 237, 244, 254, 278, 284, 291, 309, 328, 333, 360, 371, 389, 403, 427, 440, 458, 470, 517, 542, 566, 569, 587, 614, 623, 648, 656, 740, 751, 766, 767, 792, 823, 834, 856, 873, 876, 900, 919, 941, 944, 950, 976, 999, 1018, 1028, 1046, 1048, 1061, 1078, 1088, 1091, 1098, 1151, 1160, 1165, 1172, 1190, 1198, 1212, 1215, 1249, 1251, 1255, 1271, 1282, 1290, 1314, 1335, 1353, 1363, 1365, 1368, 1385, 1400, 1401, 1405, 1411, 1413, 1418, 1422, 1429, 1438, 1480, 1484, 1487, 1492, 1495, 1498, 1504, 1511, 1514, 1516, 1525, 1582, 1587, 1634, 1808, 3011, 3020, 3034, 3036, 3042, 3050, 3050, 3054, 3058, 3067, 3080, 3082, 3087, 3093, 3096, 3120, 3130, 3139, 3149, 3154, 3194, 3212, 3768
Zero-point energy: 244.9 kcal/mol
Entropy at 298.15 K (vibrations below 60 cm^-1 counted as 60): 662.6 J/(mol K)
Rotational constants (GHz): 0.392, 0.126, 0.113

## Cc1c([N+](=O)[O-])cnnc1C(C)(C)O[C@H]1CCC[C@@H](C(=O)O)CC1, C16H23N3O5

47
Cc1c([N+](=O)[O-])cnnc1C(C)(C)O[C@H]1CCC[C@@H](C(=O)O)CC1
O -1.83 2.27 3.94
C 1.00 -0.39 -1.35
H -2.18 0.24 -3.38
C 2.33 -2.46 1.00
H 0.07 1.13 -3.70
H -2.20 -0.40 1.72
N -2.45 1.95 2.93
N -0.75 3.99 0.41
C -1.29 3.56 1.53
H 3.27 -1.76 -0.80
H 1.23 0.72 1.90
O 1.25 -4.57 0.88
C 2.42 -2.39 -0.53
O 0.23 -3.00 2.10
H 2.68 0.42 -0.33
H 0.87 2.11 -2.46
C -1.79 1.38 0.60
H -2.82 1.74 -2.67
C 1.16 -3.33 1.40
C -0.09 1.80 -2.85
H 0.26 -0.56 1.22
H 1.28 1.45 -0.30
C -0.95 1.07 -1.83
H 1.06 -2.34 -2.20
C 1.26 -0.11 1.20
C -2.31 0.80 -2.45
C 2.29 -1.12 1.72
H 2.65 -3.39 -0.90
H -0.60 2.69 -3.20
H 3.22 -3.00 1.35
H -2.94 0.21 -1.79
C -1.14 1.90 -0.55
O -3.54 1.40 2.91
C 1.59 0.41 -0.20
H 0.47 -5.05 1.18
C 1.14 -1.90 -1.21
H 1.49 -0.07 -2.27
H -1.94 -0.66 -0.01
C -1.83 2.29 1.65
H 2.10 -1.30 2.78
H 3.28 -0.66 1.64
C -2.38 0.01 0.72
N -0.68 3.14 -0.62
H 0.27 -2.26 -0.65
H -3.46 0.05 0.59
H -1.30 4.25 2.36
O -0.42 -0.22 -1.50

Vibrational wavenumbers, cm⁻¹: 21, 32, 39, 47, 52, 64, 104, 126, 146, 162, 171, 190, 205, 227, 235, 242, 266, 275, 288, 290, 302, 320, 323, 334, 355, 366, 398, 419, 429, 455, 463, 513, 520, 540, 565, 580, 585, 588, 617, 657, 664, 720, 751, 764, 781, 793, 804, 839, 856, 863, 875, 885, 900, 939, 944, 950, 966, 977, 1015, 1021, 1039, 1048, 1062, 1062, 1086, 1091, 1097, 1144, 1161, 1166, 1178, 1191, 1203, 1210, 1226, 1235, 1248, 1251, 1264, 1275, 1294, 1317, 1345, 1355, 1366, 1368, 1381, 1387, 1399, 1401, 1403, 1407, 1416, 1418, 1422, 1428, 1429, 1479, 1484, 1485, 1488, 1491, 1496, 1503, 1507, 1511, 1515, 1524, 1582, 1587, 1634, 1807, 3022, 3028, 3038, 3039, 3042, 3045, 3050, 3052, 3054, 3059, 3089, 3091, 3100, 3101, 3105, 3123, 3129, 3139, 3152, 3154, 3195, 3212, 3770
Zero-point energy: 245.1 kcal/mol
Entropy at 298.15 K (vibrations below 60 cm^-1 counted as 60): 653.1 J/(mol K)
Rotational constants (GHz): 0.332, 0.185, 0.147

## Cc1c[nH]c(B(O)O)n1, C4H7BN2O2

16
Cc1c[nH]c(B(O)O)n1
O -2.18 -1.02 1.93
H 1.95 -0.56 1.24
O -0.10 -1.48 2.97
H -2.52 -0.63 1.12
H -0.59 0.54 -3.14
H 0.86 1.54 -3.01
N -0.70 0.15 -0.34
H 2.50 0.56 -0.99
C -0.05 1.24 -2.49
C 1.51 0.36 -0.63
H -0.67 2.11 -2.35
C -0.08 -0.36 0.72
B -0.83 -0.98 1.93
C 0.28 0.60 -1.19
N 1.27 -0.25 0.57
H -0.66 -1.83 3.66

Vibrational wavenumbers, cm⁻¹: 84, 107, 111, 138, 286, 301, 333, 465, 521, 578, 589, 639, 651, 663, 694, 749, 771, 977, 1000, 1011, 1031, 1062, 1068, 1114, 1202, 1295, 1330, 1414, 1420, 1432, 1468, 1488, 1505, 1555, 1612, 3047, 3117, 3131, 3272, 3665, 3804, 3865
Zero-point energy: 78.0 kcal/mol
Entropy at 298.15 K (vibrations below 60 cm^-1 counted as 60): 383.9 J/(mol K)
Rotational constants (GHz): 3.912, 1.029, 0.819

## Cc1c[nH]c(C(=O)N[C@H]2CCc3csnc3C2)c1, C13H15N3OS

33
Cc1c[nH]c(C(=O)N[C@H]2CCc3csnc3C2)c1
H 2.86 5.10 -0.59
C 1.69 3.16 -2.98
H -0.89 -0.39 2.44
H 1.30 5.77 -1.05
H 2.08 3.53 -3.91
H 0.89 -2.18 -0.34
H -1.49 -1.41 -0.36
H -0.83 -3.86 -0.12
C -1.39 -3.45 1.89
H 0.40 -4.27 1.05
N 1.14 1.92 -2.88
C -0.36 -3.53 0.80
C 2.12 5.13 -1.39
H -0.03 0.88 0.68
S -3.09 -3.84 3.69
C 1.63 3.76 -1.74
C -0.80 -1.09 0.41
H 2.58 5.61 -2.25
C 0.13 0.39 -1.30
C -1.55 -0.89 1.72
N -2.89 -2.27 3.25
N -0.25 0.18 -0.01
C 0.28 -2.16 0.57
H 0.83 2.98 0.19
H 1.03 1.23 -3.60
H -1.73 -5.53 2.55
H -2.42 -0.25 1.58
O -0.02 -0.45 -2.18
C 1.03 2.83 -0.86
C -1.97 -2.21 2.30
C -1.94 -4.47 2.61
C 0.74 1.69 -1.60
H 0.93 -1.89 1.41

Vibrational wavenumbers, cm⁻¹: 26, 31, 42, 71, 93, 96, 136, 145, 189, 217, 267, 281, 288, 304, 334, 366, 387, 417, 471, 486, 500, 554, 580, 592, 628, 653, 672, 673, 701, 766, 782, 790, 795, 820, 824, 839, 859, 870, 919, 944, 990, 996, 1004, 1017, 1067, 1091, 1104, 1124, 1137, 1147, 1162, 1166, 1200, 1232, 1250, 1272, 1285, 1303, 1342, 1351, 1360, 1383, 1406, 1412, 1425, 1426, 1462, 1481, 1483, 1490, 1495, 1500, 1511, 1519, 1560, 1575, 1627, 1708, 3012, 3025, 3036, 3038, 3056, 3088, 3101, 3101, 3110, 3122, 3229, 3234, 3260, 3643, 3657
Zero-point energy: 167.5 kcal/mol
Entropy at 298.15 K (vibrations below 60 cm^-1 counted as 60): 543.6 J/(mol K)
Rotational constants (GHz): 1.316, 0.134, 0.125